**Conformers, calculated (gas phase, atoms numbered as in the SMILES, hydrogens last, from a machine-learned potential, ±0.1 kcal/mol)**

O=C(OCO)c1ncncc1NS(=O)(=O)c1nn[nH]n1

{"conformer": "1", "shape": "O1-C2-O3-C4 1°; C2-O3-C4-O5 72°; O3-C4-O5-H23 -74°; O1-C2-C6-N7 148°; C10-C11-N12-S13 68°; hydrogen bond N12-H···O1 2.05 Å", "delta_e_kcal_per_mol": 0.00}
{"conformer": "2", "shape": "O1-C2-O3-C4 -2°; C2-O3-C4-O5 -72°; O3-C4-O5-H23 74°; O1-C2-C6-N7 -147°; C10-C11-N12-S13 -66°; hydrogen bond N12-H···O1 2.07 Å", "delta_e_kcal_per_mol": 0.05}
{"conformer": "3", "shape": "O1-C2-O3-C4 15°; C2-O3-C4-O5 125°; O3-C4-O5-H23 73°; O1-C2-C6-N7 142°; C10-C11-N12-S13 64°; hydrogen bond N12-H···O1 2.07 Å; hydrogen bond N19-H···O5 2.06 Å", "delta_e_kcal_per_mol": 2.03}
{"conformer": "4", "shape": "O1-C2-O3-C4 1°; C2-O3-C4-O5 -68°; O3-C4-O5-H23 76°; O1-C2-C6-N7 162°; C10-C11-N12-S13 54°; hydrogen bond O5-H···O1 2.24 Å; hydrogen bond N12-H···O1 1.89 Å", "delta_e_kcal_per_mol": 3.05}
{"conformer": "5", "shape": "O1-C2-O3-C4 6°; C2-O3-C4-O5 80°; O3-C4-O5-H23 68°; O1-C2-C6-N7 -166°; C10-C11-N12-S13 -50°; hydrogen bond N12-H···O1 1.86 Å", "delta_e_kcal_per_mol": 5.25}

C#CN(C#N)C(=O)[C@@H](C(C)C)[C@@H]1CCC[C@@H](Cl)CC1

{"conformer": "1", "shape": "C2-N3-C6-O7 -1°; N3-C6-C8-C9 124°; C6-C8-C9-C10 175°; C6-C8-C12-C13 61°", "delta_e_kcal_per_mol": 0.00}
{"conformer": "2", "shape": "C2-N3-C6-O7 2°; N3-C6-C8-C9 105°; C6-C8-C9-C10 -57°; C6-C8-C12-C13 -174°", "delta_e_kcal_per_mol": 0.32}
{"conformer": "3", "shape": "C2-N3-C6-O7 1°; N3-C6-C8-C9 108°; C6-C8-C9-C10 -54°; C6-C8-C12-C13 -178°", "delta_e_kcal_per_mol": 0.50}
{"conformer": "4", "shape": "C2-N3-C6-O7 -1°; N3-C6-C8-C9 131°; C6-C8-C9-C10 -54°; C6-C8-C12-C13 91°", "delta_e_kcal_per_mol": 3.13}
{"conformer": "5", "shape": "C2-N3-C6-O7 0°; N3-C6-C8-C9 110°; C6-C8-C9-C10 -83°; C6-C8-C12-C13 59°", "delta_e_kcal_per_mol": 3.71}

C#CN(C#N)C(=O)[C@@H](C(C)C)[C@H]1CCC[C@H](Cl)CC1

{"conformer": "1", "shape": "C2-N3-C6-O7 176°; N3-C6-C8-C9 130°; C6-C8-C9-C10 -59°; C6-C8-C12-C13 -71°", "delta_e_kcal_per_mol": 0.00}
{"conformer": "2", "shape": "C2-N3-C6-O7 0°; N3-C6-C8-C9 124°; C6-C8-C9-C10 -63°; C6-C8-C12-C13 -68°", "delta_e_kcal_per_mol": 0.60}
{"conformer": "3", "shape": "C2-N3-C6-O7 180°; N3-C6-C8-C9 119°; C6-C8-C9-C10 -63°; C6-C8-C12-C13 -66°", "delta_e_kcal_per_mol": 0.64}
{"conformer": "4", "shape": "C2-N3-C6-O7 -1°; N3-C6-C8-C9 124°; C6-C8-C9-C10 173°; C6-C8-C12-C13 -66°", "delta_e_kcal_per_mol": 0.72}
{"conformer": "5", "shape": "C2-N3-C6-O7 2°; N3-C6-C8-C9 103°; C6-C8-C9-C10 -54°; C6-C8-C12-C13 62°", "delta_e_kcal_per_mol": 0.97}

O=CN1[C@@H](C(F)F)C[C@@H]2SCc3c(B(O)O)ccc(Cl)c3[C@H]21

{"conformer": "1", "shape": "O1-C2-N3-C4 160°; N3-C4-C5-F6 59°; C12-C13-B14-O15 -147°; C13-B14-O15-H31 6°; C13-B14-O16-H32 179°", "delta_e_kcal_per_mol": 0.00}
{"conformer": "2", "shape": "O1-C2-N3-C4 159°; N3-C4-C5-F6 59°; C12-C13-B14-O15 -143°; C13-B14-O15-H31 -174°; C13-B14-O16-H32 3°", "delta_e_kcal_per_mol": 0.07}
{"conformer": "3", "shape": "O1-C2-N3-C4 162°; N3-C4-C5-F6 -66°; C12-C13-B14-O15 -13°; C13-B14-O15-H31 -179°; C13-B14-O16-H32 178°", "delta_e_kcal_per_mol": 0.71}

O=CN1[C@@H](C(F)F)C[C@H]2SCc3c(B(O)O)ccc(Cl)c3[C@@H]21

{"conformer": "1", "shape": "O1-C2-N3-C4 -15°; N3-C4-C5-F6 179°; C12-C13-B14-O15 -15°; C13-B14-O15-H31 -178°; C13-B14-O16-H32 176°", "delta_e_kcal_per_mol": 0.00}
{"conformer": "2", "shape": "O1-C2-N3-C4 9°; N3-C4-C5-F6 171°; C12-C13-B14-O15 12°; C13-B14-O15-H31 179°; C13-B14-O16-H32 -178°", "delta_e_kcal_per_mol": 2.51}
{"conformer": "3", "shape": "O1-C2-N3-C4 -163°; N3-C4-C5-F6 175°; C12-C13-B14-O15 53°; C13-B14-O15-H31 5°; C13-B14-O16-H32 6°", "delta_e_kcal_per_mol": 4.89}

O=CN1[C@@H](C(F)F)C[C@H]2SCc3c(B(O)O)ccc(Cl)c3[C@H]21

{"conformer": "1", "shape": "O1-C2-N3-C4 -12°; N3-C4-C5-F6 -177°; C12-C13-B14-O15 -173°; C13-B14-O15-H31 -179°; C13-B14-O16-H32 179°", "delta_e_kcal_per_mol": 0.00}
{"conformer": "2", "shape": "O1-C2-N3-C4 160°; N3-C4-C5-F6 -59°; C12-C13-B14-O15 -172°; C13-B14-O15-H31 -178°; C13-B14-O16-H32 179°", "delta_e_kcal_per_mol": 0.88}
{"conformer": "3", "shape": "O1-C2-N3-C4 169°; N3-C4-C5-F6 178°; C12-C13-B14-O15 -34°; C13-B14-O15-H31 -179°; C13-B14-O16-H32 -7°", "delta_e_kcal_per_mol": 2.42}
{"conformer": "4", "shape": "O1-C2-N3-C4 0°; N3-C4-C5-F6 180°; C12-C13-B14-O15 -19°; C13-B14-O15-H31 -178°; C13-B14-O16-H32 177°", "delta_e_kcal_per_mol": 3.38}